Relaxed molecules: calculated positions (Å); atoms in no particular order

atom x y z
C1 -3.39 -1.50 -1.49
H2 3.29 2.03 -1.09
S3 -0.90 -1.24 -0.53
C4 -4.33 -0.66 -1.90
C5 1.57 0.60 0.34
H6 1.11 -0.11 2.37
H7 -2.99 -0.45 0.34
H8 -4.61 0.20 -1.31
H9 -0.79 -1.48 1.88
H10 1.05 0.63 -0.62
H11 -3.10 -2.36 -2.08
H12 2.24 2.09 1.79
H13 3.29 -0.45 -0.70
H14 3.48 -0.17 1.04
C15 2.06 2.02 0.72
H16 1.45 2.87 0.40
C17 -0.29 -0.93 1.09
C18 -2.66 -1.33 -0.20
H19 -4.83 -0.80 -2.84
C20 0.77 -0.16 1.34
C21 3.37 1.72 -0.04
H22 4.30 2.10 0.37
Br23 -3.13 -2.84 0.99
C24 3.05 0.22 0.12

Bonds of each atom but hydrogen, with their lengths:
C1: C4 1.33, H11 1.08, C18 1.49
S3: C17 1.76, C18 1.79
C4: C1 1.33, H8 1.08, H19 1.07
C5: H10 1.09, C15 1.55, C20 1.49, C24 1.54
C15: C5 1.55, H12 1.09, H16 1.09, C21 1.54
C17: S3 1.76, H9 1.08, C20 1.33
C18: C1 1.49, S3 1.79, H7 1.08, Br23 1.98
C20: C5 1.49, H6 1.09, C17 1.33
C21: H2 1.10, C15 1.54, H22 1.09, C24 1.54
Br23: C18 1.98
C24: C5 1.54, H13 1.09, H14 1.09, C21 1.54

Double bonds: C1=C4, C17=C20

C18 [C@@H]: H7, Br23, S3 clockwise seen from C1
C17=C20 Z: S3 and C5 on the same side

SMILES: C=C[C@@H](Br)S/C=C\C1CCC1

Atoms in the order of the SMILES: C4, C1, C18, Br23, S3, C17, C20, C5, C15, C21, C24


atom x y z
C1 -2.32 2.01 -0.50
H2 -0.23 0.21 -0.93
O3 1.22 -0.49 0.37
C4 3.48 -3.09 -1.93
C5 1.91 -1.36 -0.43
O6 0.16 1.89 1.10
H7 3.61 -1.13 0.84
H8 0.36 -1.78 -1.87
H9 -3.43 3.87 0.16
H10 -2.63 1.50 -1.41
H11 -0.72 -1.17 0.08
H12 -4.38 2.36 0.16
C13 -0.65 0.74 1.09
C14 3.23 -1.61 -0.05
C15 -3.38 2.79 0.30
N16 -0.67 -0.41 3.47
H17 -2.70 0.26 0.75
H18 5.02 -2.67 -0.50
H19 -3.37 1.97 2.42
C20 -0.64 0.09 2.43
H21 4.09 -3.77 -2.52
C22 -2.73 2.27 1.60
H23 -1.97 2.96 1.97
C24 -2.07 1.15 0.76
C25 4.01 -2.47 -0.80
C26 1.38 -1.97 -1.56
H27 1.08 1.59 1.14
H28 1.76 -3.31 -3.18
C29 2.17 -2.83 -2.31
C30 -0.14 -0.25 0.05
H31 -1.45 2.64 -0.71

Bonds of each atom but hydrogen, with their lengths:
C1: H10 1.09, C15 1.54, C24 1.55, H31 1.09
O3: C5 1.37, C30 1.42
C4: H21 1.09, C25 1.39, C29 1.39
C5: O3 1.37, C14 1.40, C26 1.39
O6: C13 1.41, H27 0.97
C13: O6 1.41, C20 1.49, C24 1.51, C30 1.52
C14: C5 1.40, H7 1.08, C25 1.38
C15: C1 1.54, H9 1.09, H12 1.10, C22 1.54
N16: C20 1.15
C20: C13 1.49, N16 1.15
C22: C15 1.54, H19 1.08, H23 1.09, C24 1.55
C24: C1 1.55, C13 1.51, H17 1.09, C22 1.55
C25: C4 1.39, C14 1.38, H18 1.07
C26: C5 1.39, H8 1.08, C29 1.39
C29: C4 1.39, C26 1.39, H28 1.07
C30: H2 1.09, O3 1.42, H11 1.09, C13 1.52

Triple bond: N16#C20
Aromatic bonds: C4:C25, C4:C29, C5:C14, C5:C26, C14:C25, C26:C29

SMILES: N#C[C@@](O)(COc1ccccc1)C1CCC1

Atoms in the order of the SMILES: N16, C20, C13, O6, C30, O3, C5, C14, C25, C4, C29, C26, C24, C22, C15, C1


atom x y z
N1 -3.51 0.87 0.56
H2 1.78 -2.05 1.61
C3 2.95 0.53 0.42
H4 1.45 0.49 -1.89
H5 3.43 -0.02 -0.38
H6 1.95 -2.14 -0.16
H7 -1.74 1.87 0.09
C8 -1.57 -0.10 -0.69
C9 0.68 0.26 -1.15
C10 -2.41 1.12 -0.34
H11 -3.15 0.50 1.44
H12 -4.09 0.13 0.18
O13 -1.83 -1.22 -0.31
H14 3.47 0.32 1.35
H15 0.34 -2.19 0.59
P16 1.19 0.07 0.61
C17 1.33 -1.76 0.66
H18 3.04 1.60 0.22
H19 -2.78 1.54 -1.27
N20 -0.52 0.18 -1.57

Bonds of each atom but hydrogen, with their lengths:
N1: C10 1.44, H11 1.02, H12 1.01
C3: H5 1.08, H14 1.09, P16 1.83, H18 1.09
C8: C10 1.52, O13 1.21, N20 1.40
C9: H4 1.09, P16 1.84, N20 1.27
C10: N1 1.44, H7 1.09, C8 1.52, H19 1.09
O13: C8 1.21
P16: C3 1.83, C9 1.84, C17 1.84
C17: H2 1.09, H6 1.10, H15 1.08, P16 1.84
N20: C8 1.40, C9 1.27

Double bonds: C8=O13, C9=N20

C9=N20 Z: P16 and C8 on the same side

SMILES: CP(C)/C=N\C(=O)CN

Atoms in the order of the SMILES: C3, P16, C17, C9, N20, C8, O13, C10, N1